Conformers of CC(C)(C)NC(=S)Nc1ccc(Cl)cc1 (calculated, isolated molecules, atoms numbered as in the SMILES, hydrogens last, ±0.004 eV)

| conformer | shape | energy above the lowest (eV) |
| --- | --- | --- |
| 1 | C1-C2-N5-C6 179°; C2-N5-C6-S7 3°; N5-C6-N8-C9 6°; C6-N8-C9-C10 -132° | 0.000 |
| 2 | C1-C2-N5-C6 76°; C2-N5-C6-S7 159°; N5-C6-N8-C9 -180°; C6-N8-C9-C10 -43° | 0.133 |
| 3 | C1-C2-N5-C6 77°; C2-N5-C6-S7 150°; N5-C6-N8-C9 -179°; C6-N8-C9-C10 -50° | 0.134 |
| 4 | C1-C2-N5-C6 -64°; C2-N5-C6-S7 1°; N5-C6-N8-C9 178°; C6-N8-C9-C10 55° | 0.138 |
| 5 | C1-C2-N5-C6 164°; C2-N5-C6-S7 -123°; N5-C6-N8-C9 47°; C6-N8-C9-C10 15° | 0.220 |